## Electron affinities of radicals, computed (isolated molecules, 298.15 K, ±1.8 kJ/mol)

| radical | anion | electron affinity (kJ/mol) |
| --- | --- | --- |
| FC1=CC(F)=N[N]1 | Fc1cc(F)[n-]n1 | 319.9 |